## Geometry and vibrations of CS[C@H](N)C(=O)NCc1ccccc1, C10H14N2OS (calculated, isolated molecules, Å, at the energy minimum)

28
CS[C@H](N)C(=O)NCc1ccccc1 C10H14N2OS
H 1.027 0.207 2.812
H 3.037 1.901 -1.064
C -1.521 -0.035 2.067
H -3.658 0.149 2.144
C -1.962 -2.201 0.389
H -0.233 0.836 -2.719
C 1.938 0.229 -0.340
N 2.354 0.673 -2.677
S 0.832 2.546 -1.447
H 1.662 -1.121 1.833
N 1.437 0.666 0.835
C -0.531 1.446 -1.869
C 2.174 1.315 -1.401
H -1.350 0.808 2.727
H -0.806 0.813 -1.026
O 2.241 -0.933 -0.560
C 0.974 -0.279 1.840
H 1.027 1.588 0.815
C -3.043 -1.488 0.898
H -2.130 -3.047 -0.262
H 0.182 -2.368 0.307
C -2.822 -0.404 1.740
C -0.433 -0.739 1.555
H -4.053 -1.777 0.642
H -1.375 2.073 -2.142
H 2.949 1.218 -3.281
H 2.746 -0.249 -2.531
C -0.663 -1.828 0.714

Frequencies (harmonic, cm-1): 22, 28, 47, 83, 105, 147, 164, 180, 208, 253, 282, 322, 352, 380, 410, 433, 470, 509, 535, 618, 628, 632, 713, 724, 741, 771, 775, 831, 861, 863, 870, 938, 982, 991, 999, 1009, 1016, 1019, 1050, 1062, 1108, 1137, 1174, 1200, 1205, 1234, 1249, 1273, 1286, 1337, 1350, 1365, 1370, 1385, 1473, 1484, 1490, 1496, 1533, 1559, 1618, 1633, 1653, 1739, 3002, 3042, 3074, 3135, 3136, 3157, 3164, 3182, 3191, 3200, 3208, 3508, 3565, 3622
Zero-point energy: 607 kJ/mol
Entropy at 298.15 K (vibrations below 60 cm^-1 counted as 60): 498.8 J/(mol K)
Rotational constants (GHz): 1.013, 0.393, 0.360